**Calculated acidities (isolated molecules, 298.15 K, ±0.6 kcal/mol)**

**CC(C)(C)c1cc2ccccc2[nH]1**

ion formed	atom	deprotonation enthalpy (kcal/mol)
CC(C)(C)c1cc2ccccc2[n-]1	N	347.6

**CC(C)(C)c1cccc2cc(Br)[nH]c12**

ion formed	atom	deprotonation enthalpy (kcal/mol)
CC(C)(C)c1cccc2cc(Br)[n-]c12	N	335.9

**CC(C)(C)c1cccc2cc(CO)[nH]c12**

ion formed	atom	deprotonation enthalpy (kcal/mol)
CC(C)(C)c1cccc2cc(CO)[n-]c12	N	339.8
CC(C)(C)c1cccc2cc(C[O-])[nH]c12	O	357.3

**CC(C)(C)c1cccc2cc(N)[nH]c12**

ion formed	atom	deprotonation enthalpy (kcal/mol)
CC(C)(C)c1cccc2cc(N)[n-]c12	N	343.6
CC(C)(C)c1cccc2cc([NH-])[nH]c12	N	354.9

**CC(C)(C)c1cccc2cc(O)[nH]c12**

ion formed	atom	deprotonation enthalpy (kcal/mol)
CC(C)(C)c1cccc2cc([O-])[nH]c12	O	335.4
CC(C)(C)c1cccc2cc(O)[n-]c12	N	339.0